## Reaction enthalpies from bond strengths (calculated, isolated molecules, 298.15 K, bond dissociation enthalpies in kJ/mol, from a machine-learned potential, ±2 kJ/mol)

NCCOC(=O)C(N)C=O + hydrogen fluoride, F → O=CF + NCCOC(=O)CN; broken C-C in NCCOC(=O)C(N)C=O 267, F-H in hydrogen fluoride, F 570; formed C-F in O=CF 504, C-H in NCCOC(=O)CN 339; ΔH 837 - 843 = -6 kJ/mol